Computed proton affinities of NC(=O)c1ccc2ccc(Br)cc2n1 (isolated molecules, 298.15 K, ±0.6 kcal/mol):

ion formed: atom; proton affinity (kcal/mol)
- NC(=O)c1ccc2ccc(Br)cc2[nH+]1: N; 222.2
- NC(=[OH+])c1ccc2ccc(Br)cc2n1: O; 214.8